## Calculated geometry (isolated molecules, Å, at the energy minimum)

28
C9H17NO
C -1.8996 0.6204 0.4014
O 2.5923 2.7569 -0.7170
C 0.1566 -1.0126 -1.5464
H -1.6271 1.5510 -0.1029
H -2.8151 0.8454 0.9507
C 1.3232 -0.8197 2.1018
H 0.7755 -0.9266 -2.4424
C -0.8198 0.2418 1.4258
C 0.9485 -0.4504 -0.3575
H 3.5410 2.8982 -0.7377
H -2.2638 -1.4188 -0.2461
H 1.9080 -0.9735 -0.3518
C 1.2778 0.9987 -0.5232
H 2.0469 -1.6097 1.9032
H 0.8602 -1.0161 3.0692
H -1.0876 0.6375 -2.1711
H -3.1959 -0.2014 -1.0853
C -2.2057 -0.4159 -0.6790
H -0.3399 1.1561 1.7871
C -1.2083 -0.3971 -1.8366
H -1.6357 -0.9378 -2.6836
H -1.3040 -0.1995 2.3001
N 2.4984 1.3622 -0.5602
H 1.8684 0.1228 2.1736
C 0.2727 -0.7440 0.9985
H 0.0238 -2.0825 -1.3617
H -0.1848 -1.7332 0.9003
H 0.4941 1.7480 -0.6093
SMILES: C[C@H]1CCCCC[C@H]1/C=N/O

28
C9H17NO
C 0.5850 0.0142 -2.2831
C -1.4453 1.6152 -1.0246
N 1.5188 0.6354 -2.8920
C 0.4088 -0.1305 -0.8004
H 1.2917 0.2896 1.8728
H -1.9106 2.4743 -0.5402
H -0.1674 -3.1108 0.8806
C -0.3224 -1.4373 -0.4608
C -0.0914 -1.3653 2.1111
C -0.2470 1.1383 -0.2097
H -1.1582 -1.4712 2.3303
H -2.2030 0.8320 -1.0986
H -0.1318 -0.4410 -2.9578
C -0.6756 0.9631 1.2515
H -0.1924 -2.1411 -1.2860
H -1.3993 -1.2664 -0.3719
O 2.4169 1.2243 -1.9799
C 0.2442 0.1257 2.1419
H -1.1613 1.9124 -2.0331
H 1.4152 -0.1938 -0.3818
H 0.1387 0.4693 3.1723
H 1.3059 -2.1848 0.6977
H 0.5195 1.9157 -0.2499
H -0.7896 1.9633 1.6746
H 0.4393 -1.8715 2.9203
C 0.2214 -2.0929 0.8074
H 3.0647 1.6180 -2.5677
H -1.6749 0.5159 1.2772
SMILES: C[C@H]1CCCCC[C@H]1/C=N\O